**Enthalpies of isomers (calculated, isolated molecules, 298.15 K)**

**C11H20BN3O2S (±0.012 eV)**

{"isomer": "CC(C)c1nc(C[C@@H](B(O)O)[C@@]2(CN)CN2)cs1", "relative_enthalpy_ev": 0.044}
{"isomer": "CC(C)c1nc(C[C@@H](B(O)O)[C@]2(CN)CN2)cs1", "relative_enthalpy_ev": 0.000}

**C17H26OS2 (±0.013 eV)**

{"isomer": "C=C(SCC=O)C1(CS[C@@]23CCCC[C@@H]2CCC3)CC1", "relative_enthalpy_ev": 0.061}
{"isomer": "C=C(SCC=O)C1(CS[C@@]23CCCC[C@H]2CCC3)CC1", "relative_enthalpy_ev": 0.000}

**C14H13NO2 (±0.03 eV)**

{"isomer": "COC(=O)[C@@H]1CCC=C1c1ccc(C#N)cc1", "relative_enthalpy_ev": 0.776}
{"isomer": "O=C(CO)Nc1cccc(-c2ccccc2)c1", "relative_enthalpy_ev": 0.029}
{"isomer": "CC(=O)Oc1ncccc1-c1ccc(C)cc1", "relative_enthalpy_ev": 0.000}

**C5H9ClF2N2O (±0.009 eV)**

{"isomer": "N[C@@H]1CO[C@@H](Cl)N(C(F)F)C1", "relative_enthalpy_ev": 0.006}
{"isomer": "N[C@@H]1CO[C@H](Cl)N(C(F)F)C1", "relative_enthalpy_ev": 0.000}

**C8H13NO2 (±0.009 eV)**

{"isomer": "C=CO[C@@H](/C=C\\[C@@H]1CO1)CN", "relative_enthalpy_ev": 0.075}
{"isomer": "C=CO[C@@H](/C=C\\[C@H]1CO1)CN", "relative_enthalpy_ev": 0.064}
{"isomer": "C=CO[C@@H](/C=C/[C@@H]1CO1)CN", "relative_enthalpy_ev": 0.011}
{"isomer": "C=CO[C@@H](/C=C/[C@H]1CO1)CN", "relative_enthalpy_ev": 0.000}

**C13H17ClN4O2S2 (±0.014 eV)**

{"isomer": "CC(C)(C)[C@@](O)(CO)c1nc(NCCl)nc2c1S[C@@H](C#N)S2", "relative_enthalpy_ev": 0.027}
{"isomer": "CC(C)(C)[C@@](O)(CO)c1nc(NCCl)nc2c1S[C@H](C#N)S2", "relative_enthalpy_ev": 0.000}

**C9H17F3N2O (±0.03 eV)**

{"isomer": "CCOCN[C@@H]1C[C@@H](C(F)(F)F)CN1C", "relative_enthalpy_ev": 0.969}
{"isomer": "C[C@@](N)(O)C[C@H]1CNCC[C@H]1C(F)(F)F", "relative_enthalpy_ev": 0.000}

**C4H6F2O2 (±0.016 eV)**

{"isomer": "O=C(CF)C[C@@H](O)F", "relative_enthalpy_ev": 0.140}
{"isomer": "O=C(CO)CC(F)F", "relative_enthalpy_ev": 0.110}
{"isomer": "CC(=O)[C@@H](O)C(F)F", "relative_enthalpy_ev": 0.000}